**Heats of reaction, computed (gas phase, 298.15 K, ±0.03 eV)**

reaction	type	ΔH (eV)
NCc1ccnc(C=O)c1 + chlorine (ClCl) ⇌ NCc1ccnc(C=O)c1Cl + hydrogen chloride (Cl)	chlorination of the aromatic ring	-1.066
NCc1ccnc(C=O)c1 + nitric acid (O[N+](=O)[O-]) ⇌ NCc1cc(C=O)nc([N+](=O)[O-])c1 + water (O)	nitration of the aromatic ring with nitric acid	-1.206
NCc1ccnc(F)c1 + methane (C) ⇌ methylamine (CN) + Cc1ccnc(F)c1	exchange of groups with methane	0.162
NCc1ccnc(F)c1 + chlorine (ClCl) ⇌ NCc1ccnc(F)c1Cl + hydrogen chloride (Cl)	chlorination of the aromatic ring	-1.157
NCc1ccnc(S)c1 + methane (C) ⇌ methylamine (CN) + Cc1ccnc(S)c1	exchange of groups with methane	0.168
NCc1ccnc(S)c1 + nitric acid (O[N+](=O)[O-]) ⇌ NCc1ccnc(S)c1[N+](=O)[O-] + water (O)	nitration of the aromatic ring with nitric acid	-1.072